## Vibrations (calculated, gas phase, harmonic)

### CS(=O)(=O)c1ccnc(C(N)=O)n1, C6H7N3O3S

Vibrational wavenumbers, cm⁻¹: 28, 46, 107, 114, 145, 192, 226, 269, 275, 302, 310, 359, 406, 411, 494, 520, 542, 560, 634, 643, 696, 746, 787, 833, 848, 876, 979, 984, 1010, 1012, 1095, 1117, 1173, 1208, 1224, 1251, 1351, 1357, 1381, 1446, 1451, 1462, 1465, 1600, 1601, 1612, 1788, 3066, 3172, 3189, 3192, 3231, 3604, 3748
Zero-point energy: 372 kJ/mol
Entropy at 298.15 K (vibrations below 60 cm^-1 counted as 60): 459.4 J/(mol K)
Rotational constants (GHz): 1.460, 0.457, 0.375

### CS(=O)(=O)c1ccnc(CO)n1, C6H8N2O3S

Vibrational wavenumbers, cm⁻¹: 33, 46, 108, 130, 178, 194, 237, 270, 280, 306, 362, 381, 427, 470, 513, 540, 605, 652, 713, 771, 792, 867, 875, 977, 982, 1006, 1011, 1045, 1109, 1129, 1173, 1201, 1220, 1262, 1312, 1321, 1350, 1384, 1399, 1453, 1462, 1467, 1486, 1510, 1607, 1614, 3028, 3063, 3065, 3170, 3189, 3192, 3236, 3745
Zero-point energy: 388 kJ/mol
Entropy at 298.15 K (vibrations below 60 cm^-1 counted as 60): 445.6 J/(mol K)
Rotational constants (GHz): 1.862, 0.492, 0.425

### CS(=O)(=O)c1ccnc(Cl)n1, C5H5ClN2O2S

Vibrational wavenumbers, cm⁻¹: 31, 107, 131, 162, 196, 260, 277, 288, 346, 403, 441, 460, 510, 541, 637, 691, 778, 791, 833, 870, 978, 983, 1001, 1012, 1100, 1172, 1200, 1225, 1236, 1351, 1370, 1386, 1448, 1454, 1465, 1592, 1599, 3066, 3171, 3189, 3195, 3236
Zero-point energy: 276 kJ/mol
Entropy at 298.15 K (vibrations below 60 cm^-1 counted as 60): 418.3 J/(mol K)
Rotational constants (GHz): 1.690, 0.540, 0.448

### CS(=O)(=O)c1nccc(-c2ccco2)n1, C9H8N2O3S

Vibrational wavenumbers, cm⁻¹: 22, 59, 85, 92, 121, 187, 214, 248, 249, 284, 326, 346, 367, 454, 463, 521, 552, 603, 617, 683, 706, 761, 764, 800, 823, 849, 873, 899, 904, 937, 976, 979, 1003, 1009, 1030, 1096, 1118, 1131, 1175, 1195, 1219, 1255, 1274, 1335, 1356, 1383, 1390, 1425, 1453, 1458, 1480, 1524, 1576, 1618, 1649, 3070, 3174, 3190, 3196, 3229, 3266, 3279, 3293
Zero-point energy: 434 kJ/mol
Entropy at 298.15 K (vibrations below 60 cm^-1 counted as 60): 475.0 J/(mol K)
Rotational constants (GHz): 1.295, 0.307, 0.261

### CS(=O)(=O)c1nccc(CC#N)n1, C7H7N3O2S

Vibrational wavenumbers, cm⁻¹: 24, 33, 102, 108, 154, 182, 215, 248, 276, 316, 344, 347, 369, 441, 455, 516, 548, 596, 637, 730, 781, 793, 853, 877, 959, 974, 977, 985, 1009, 1015, 1130, 1178, 1208, 1234, 1264, 1286, 1329, 1357, 1388, 1398, 1453, 1456, 1458, 1482, 1597, 1626, 2306, 3070, 3072, 3116, 3175, 3194, 3196, 3220
Zero-point energy: 371 kJ/mol
Entropy at 298.15 K (vibrations below 60 cm^-1 counted as 60): 458.8 J/(mol K)
Rotational constants (GHz): 1.878, 0.381, 0.339

### CS(=O)(=O)c1nccc(Oc2ccccc2)n1, C11H10N2O3S

Vibrational wavenumbers, cm⁻¹: 19, 23, 47, 56, 110, 142, 193, 212, 225, 279, 288, 321, 343, 348, 394, 417, 463, 489, 515, 548, 580, 622, 655, 682, 700, 716, 770, 786, 792, 838, 845, 857, 921, 966, 977, 981, 990, 1002, 1004, 1006, 1022, 1044, 1096, 1104, 1173, 1176, 1184, 1222, 1231, 1287, 1323, 1347, 1355, 1365, 1384, 1390, 1453, 1458, 1484, 1493, 1529, 1603, 1623, 1648, 1652, 3070, 3175, 3190, 3196, 3196, 3199, 3208, 3215, 3219, 3233
Zero-point energy: 524 kJ/mol
Entropy at 298.15 K (vibrations below 60 cm^-1 counted as 60): 509.6 J/(mol K)
Rotational constants (GHz): 0.735, 0.289, 0.230